## Conformers (computed, gas phase, atoms numbered as in the SMILES, hydrogens last, machine-learned potential, ±0.4 kJ/mol)

### CO[C@@]1(/C=N/OC#N)CN[C@H](C(=O)O)[C@@H]1Br

conformer: shape | relative energy (kJ/mol)
1: C1-O2-C3-C4 -82°; O2-C3-C4-N5 110°; C4-N5-O6-C7 -179°; N10-C11-C12-O13 -6°; C11-C12-O14-H25 179°; hydrogen bond N10-H···O13 2.25 Å | 0.00
2: C1-O2-C3-C4 -79°; O2-C3-C4-N5 111°; C4-N5-O6-C7 -179°; N10-C11-C12-O13 174°; C11-C12-O14-H25 -179° | 8.97
3: C1-O2-C3-C4 49°; O2-C3-C4-N5 94°; C4-N5-O6-C7 179°; N10-C11-C12-O13 175°; C11-C12-O14-H25 0°; hydrogen bond O14-H···N10 1.95 Å | 9.12
4: C1-O2-C3-C4 -70°; O2-C3-C4-N5 119°; C4-N5-O6-C7 179°; N10-C11-C12-O13 -31°; C11-C12-O14-H25 177°; hydrogen bond N10-H···O13 2.24 Å | 10.01

### CO[C@@]1(/C=N/OC#N)CN[C@H](C(=O)O)[C@H]1Br

1: C1-O2-C3-C4 60°; O2-C3-C4-N5 112°; C4-N5-O6-C7 -180°; N10-C11-C12-O13 -163°; C11-C12-O14-H25 -9°; hydrogen bond O14-H···N10 1.95 Å | 0.00
2: C1-O2-C3-C4 -78°; O2-C3-C4-N5 122°; C4-N5-O6-C7 179°; N10-C11-C12-O13 -20°; C11-C12-O14-H25 178°; hydrogen bond N10-H···O13 2.24 Å | 1.50
3: C1-O2-C3-C4 -69°; O2-C3-C4-N5 119°; C4-N5-O6-C7 179°; N10-C11-C12-O13 -91°; C11-C12-O14-H25 -176° | 2.80
4: C1-O2-C3-C4 -67°; O2-C3-C4-N5 124°; C4-N5-O6-C7 -179°; N10-C11-C12-O13 107°; C11-C12-O14-H25 176° | 7.52

### CO[C@@]1(/C=N/OC(F)F)CC[C@@H](N)[C@H]1OCNN

1: C1-O2-C3-C4 -70°; O2-C3-C4-N5 127°; C4-N5-O6-C7 -171°; N5-O6-C7-F8 81°; C11-C12-N13-H29 60°; hydrogen bond N18-H···N13 2.18 Å | 0.00
2: C1-O2-C3-C4 60°; O2-C3-C4-N5 -144°; C4-N5-O6-C7 -180°; N5-O6-C7-F8 59°; C11-C12-N13-H29 50° | 1.59
3: C1-O2-C3-C4 -70°; O2-C3-C4-N5 135°; C4-N5-O6-C7 -179°; N5-O6-C7-F8 60°; C11-C12-N13-H29 69° | 3.90
4: C1-O2-C3-C4 60°; O2-C3-C4-N5 -128°; C4-N5-O6-C7 -157°; N5-O6-C7-F8 -160°; C11-C12-N13-H29 -66° | 4.83
5: C1-O2-C3-C4 -163°; O2-C3-C4-N5 -105°; C4-N5-O6-C7 -174°; N5-O6-C7-F8 -76°; C11-C12-N13-H29 62° | 9.77

### COC1(/C=N/c2cccc(O)c2)CCCCC1

1: C1-O2-C3-C4 -68°; O2-C3-C4-N5 138°; C4-N5-C6-C7 136°; C9-C10-O11-H25 0°; O2 on C3 axial; C4 on C3 equatorial | 0.00
2: C1-O2-C3-C4 68°; O2-C3-C4-N5 -138°; C4-N5-C6-C7 47°; C9-C10-O11-H25 -1°; O2 on C3 axial; C4 on C3 equatorial | 0.24
3: C1-O2-C3-C4 -69°; O2-C3-C4-N5 138°; C4-N5-C6-C7 136°; C9-C10-O11-H25 180°; O2 on C3 axial; C4 on C3 equatorial | 0.77
4: C1-O2-C3-C4 -69°; O2-C3-C4-N5 118°; C4-N5-C6-C7 136°; C9-C10-O11-H25 0°; O2 on C3 equatorial; C4 on C3 axial | 2.15

### CO[C@@]1(/C=N/c2ccnnc2CCO)OCC[C@@H]1[Si](C)(C)C

1: C1-O2-C3-C4 -65°; O2-C3-C4-N5 141°; C4-N5-C6-C7 48°; N10-C11-C12-C13 114°; C11-C12-C13-O14 90°; hydrogen bond O14-H···N5 1.94 Å | 0.00
2: C1-O2-C3-C4 -69°; O2-C3-C4-N5 131°; C4-N5-C6-C7 52°; N10-C11-C12-C13 13°; C11-C12-C13-O14 -67°; hydrogen bond O14-H···N10 2.10 Å | 2.03
3: C1-O2-C3-C4 -173°; O2-C3-C4-N5 142°; C4-N5-C6-C7 47°; N10-C11-C12-C13 109°; C11-C12-C13-O14 85°; hydrogen bond O14-H···N5 1.93 Å | 3.23
4: C1-O2-C3-C4 -65°; O2-C3-C4-N5 -16°; C4-N5-C6-C7 94°; N10-C11-C12-C13 9°; C11-C12-C13-O14 -66°; hydrogen bond O14-H···N10 2.11 Å | 5.19

### CO[C@@]1(/C=N\c2ccnnc2CCO)OCC[C@H]1[Si](C)(C)C

1: C1-O2-C3-C4 -68°; O2-C3-C4-N5 157°; C4-N5-C6-C7 92°; N10-C11-C12-C13 14°; C11-C12-C13-O14 -66°; hydrogen bond O14-H···N10 2.08 Å | 0.00
2: C1-O2-C3-C4 -67°; O2-C3-C4-N5 155°; C4-N5-C6-C7 80°; N10-C11-C12-C13 -74°; C11-C12-C13-O14 -73°; hydrogen bond O14-H···O15 1.91 Å | 2.26
3: C1-O2-C3-C4 -67°; O2-C3-C4-N5 157°; C4-N5-C6-C7 91°; N10-C11-C12-C13 13°; C11-C12-C13-O14 -66°; hydrogen bond O14-H···N10 2.07 Å | 5.65
4: C1-O2-C3-C4 -71°; O2-C3-C4-N5 173°; C4-N5-C6-C7 -81°; N10-C11-C12-C13 -104°; C11-C12-C13-O14 -83°; hydrogen bond O14-H···N5 2.01 Å | 10.77
5: C1-O2-C3-C4 -69°; O2-C3-C4-N5 160°; C4-N5-C6-C7 93°; N10-C11-C12-C13 98°; C11-C12-C13-O14 179° | 18.21